**Computed isomers of C12H23F2N3O3S (isolated molecules, 298.15 K, machine-learned potential, ±0.9 kcal/mol)**

isomer	relative enthalpy (kcal/mol)
CS(=O)(=O)[C@]1(C(F)F)C[C@@H](N[C@H]2CCOCN2)CCCN1	0.0
CC(C)[C@H]1CCN[C@@H](S(N)(=O)=O)[C@]2(NO)C[C@H](C(F)F)[C@H]12	25.2
CO[C@H]1NCC[C@H]([C@H](N(C)C(F)(F)C(C)(C)C)[N+](=O)[O-])S1	45.4